**Bonds broken and formed, calculated (gas phase, 298.15 K, bond dissociation enthalpies in kcal/mol, machine-learned potential, ±0.5 kcal/mol)**

CC(=S)OCC(F)F + BrBr -> FC(F)Br + CC(=S)OCBr: ΔH 0.8 kcal/mol
  broken: C-C in CC(=S)OCC(F)F 92.2, Br-Br in BrBr 46.0
  formed: C-Br in FC(F)Br 70.0, C-Br in CC(=S)OCBr 67.4